Enthalpies of isomers (calculated, gas phase, 298.15 K):

C6H12N2O2 (±0.02 eV)

{"isomer": "CCN(C)C(=O)CC(N)=O", "relative_enthalpy_ev": 0.000}
{"isomer": "CO[C@@H]1CCN(C(N)=O)C1", "relative_enthalpy_ev": 0.695}
{"isomer": "CN(C)/C(O)=C/C(=O)CN", "relative_enthalpy_ev": 1.044}
{"isomer": "N[C@@H](O)C(=O)NCC1CC1", "relative_enthalpy_ev": 1.190}
{"isomer": "COC[C@@H]1C[C@@]1(N)C(N)=O", "relative_enthalpy_ev": 1.547}
{"isomer": "NC[C@@H]1CC[C@@H]([N+](=O)[O-])C1", "relative_enthalpy_ev": 3.405}

C11H11NO2 (±0.01 eV)

{"isomer": "C=C[C@@H](OC/C=C\\C#N)c1ccco1", "relative_enthalpy_ev": 0.000}
{"isomer": "C=C[C@@H](OC/C=C/C#N)c1ccco1", "relative_enthalpy_ev": 0.007}

C12H18 (±0.01 eV)

{"isomer": "C#CC[C@@H](C=C)C[C@H](C=C)CC", "relative_enthalpy_ev": 0.000}
{"isomer": "C#CC[C@@H](C=C)C[C@@H](C=C)CC", "relative_enthalpy_ev": 0.012}

C3H6N2O (±0.013 eV)

{"isomer": "NC1=NCCO1", "relative_enthalpy_ev": 0.000}
{"isomer": "N[C@@H]1CC(=O)N1", "relative_enthalpy_ev": 0.098}
{"isomer": "C[C@@](N)(O)C#N", "relative_enthalpy_ev": 0.126}
{"isomer": "NC(=O)N1CC1", "relative_enthalpy_ev": 0.395}

C8H12BN5O6S (±0.013 eV)

{"isomer": "C#COB(O)N1CC[C@@H]([C@@H](Oc2nnno2)S(N)(=O)=O)C1", "relative_enthalpy_ev": 0.000}
{"isomer": "C#COB(O)N1CC[C@@H]([C@H](Oc2nnno2)S(N)(=O)=O)C1", "relative_enthalpy_ev": 0.091}

C10H10O2 (±0.02 eV)

{"isomer": "Cc1cccc(/C=C/C(=O)O)c1", "relative_enthalpy_ev": 0.000}
{"isomer": "Cc1cccc(C(=O)CC=O)c1", "relative_enthalpy_ev": 0.582}
{"isomer": "C=Cc1cccc(OC(C)=O)c1", "relative_enthalpy_ev": 0.592}
{"isomer": "C=CCC(=O)Oc1ccccc1", "relative_enthalpy_ev": 0.829}
{"isomer": "O=Cc1cccc(/C=C/CO)c1", "relative_enthalpy_ev": 1.181}
{"isomer": "COC(=O)[C@@H]1C=CC2=CC=C[C@H]21", "relative_enthalpy_ev": 1.750}
{"isomer": "O=CCc1cccc([C@@H]2CO2)c1", "relative_enthalpy_ev": 1.826}
{"isomer": "C#CCCC(=O)C(=O)CC#CC", "relative_enthalpy_ev": 4.058}